## Vibrations, computed (isolated molecules, harmonic)

### C=C[C@@H]1N[C@H]1Cc1ccccc1, C11H13N

Harmonic vibrations (cm^-1): 29, 56, 63, 79, 188, 223, 273, 315, 339, 411, 440, 509, 564, 606, 628, 665, 712, 761, 785, 821, 860, 885, 921, 925, 947, 962, 988, 1004, 1012, 1018, 1020, 1047, 1051, 1079, 1105, 1138, 1160, 1173, 1197, 1200, 1232, 1262, 1274, 1318, 1325, 1338, 1365, 1380, 1459, 1478, 1484, 1489, 1533, 1632, 1654, 1693, 3043, 3093, 3134, 3141, 3148, 3158, 3167, 3179, 3188, 3196, 3206, 3240, 3517
Zero-point energy: 5.796 eV
Entropy at 298.15 K (vibrations below 60 cm^-1 counted as 60): 438.0 J/(mol K)
Rotational constants (GHz): 2.620, 0.417, 0.401

### C=C[C@@H]1N[C@@H]1S(C)(=O)=O, C5H9NO2S

Harmonic vibrations (cm^-1): 69, 103, 161, 193, 220, 252, 297, 334, 346, 384, 477, 538, 546, 683, 729, 789, 840, 852, 944, 963, 977, 981, 1035, 1046, 1092, 1144, 1166, 1200, 1261, 1290, 1316, 1349, 1355, 1376, 1386, 1461, 1464, 1480, 1688, 3059, 3148, 3150, 3166, 3172, 3174, 3188, 3245, 3456
Zero-point energy: 3.877 eV
Entropy at 298.15 K (vibrations below 60 cm^-1 counted as 60): 397.6 J/(mol K)
Rotational constants (GHz): 2.524, 1.067, 0.924

### C=C[C@@H]1N[C@H]1[N+](=O)[O-], C4H6N2O2

Harmonic vibrations (cm^-1): 83, 88, 161, 244, 278, 361, 496, 595, 645, 723, 740, 861, 891, 931, 966, 988, 1014, 1053, 1099, 1105, 1169, 1207, 1294, 1310, 1327, 1400, 1434, 1474, 1614, 1691, 3152, 3159, 3178, 3236, 3258, 3502
Zero-point energy: 2.897 eV
Entropy at 298.15 K (vibrations below 60 cm^-1 counted as 60): 359.7 J/(mol K)
Rotational constants (GHz): 5.751, 1.190, 1.111

### C=C[C@@H]1N[C@H]1[SiH3], C4H9NSi

Harmonic vibrations (cm^-1): 89, 136, 155, 196, 302, 337, 452, 587, 651, 678, 783, 853, 873, 929, 942, 955, 960, 973, 1013, 1030, 1044, 1146, 1158, 1252, 1264, 1306, 1321, 1393, 1485, 1695, 2237, 2255, 2256, 3128, 3134, 3148, 3167, 3244, 3485
Zero-point energy: 3.224 eV
Entropy at 298.15 K (vibrations below 60 cm^-1 counted as 60): 355.1 J/(mol K)
Rotational constants (GHz): 7.133, 1.411, 1.280

### C=C[C@@H]1N[C@H]1[Si](C)(C)C, C7H15NSi

Harmonic vibrations (cm^-1): 47, 66, 80, 132, 151, 162, 172, 186, 186, 207, 245, 284, 306, 363, 569, 601, 646, 677, 695, 704, 719, 756, 775, 802, 863, 865, 875, 887, 925, 965, 1012, 1026, 1066, 1114, 1154, 1203, 1262, 1284, 1287, 1293, 1318, 1337, 1433, 1458, 1461, 1463, 1466, 1470, 1471, 1480, 1691, 3026, 3028, 3029, 3104, 3108, 3109, 3110, 3111, 3116, 3119, 3132, 3148, 3158, 3240, 3502
Zero-point energy: 5.561 eV
Entropy at 298.15 K (vibrations below 60 cm^-1 counted as 60): 464.4 J/(mol K)
Rotational constants (GHz): 2.462, 0.723, 0.699

### C=C[C@@H]1N[C@@H]1c1ccc(F)cc1, C10H10FN

Harmonic vibrations (cm^-1): 36, 58, 101, 167, 182, 292, 312, 364, 391, 422, 427, 497, 543, 566, 643, 700, 710, 759, 833, 834, 846, 868, 890, 932, 947, 964, 980, 990, 1017, 1034, 1046, 1109, 1129, 1164, 1173, 1215, 1243, 1262, 1272, 1315, 1318, 1328, 1379, 1425, 1454, 1489, 1555, 1643, 1661, 1694, 3131, 3142, 3146, 3178, 3180, 3203, 3216, 3217, 3241, 3533
Zero-point energy: 4.796 eV
Entropy at 298.15 K (vibrations below 60 cm^-1 counted as 60): 422.6 J/(mol K)
Rotational constants (GHz): 1.952, 0.501, 0.478